## Calculated bond dissociation enthalpies of Nc1c[nH]c2cc(Cl)ccc12 (gas phase, 298.15 K, machine-learned potential, ±2 kJ/mol)

bond: radicals formed, bond dissociation enthalpy (kJ/mol)
- C-N: [NH2] + Clc1ccc2[c]c[nH]c2c1, 447
- C-Cl: Nc1c[nH]c2c[c]ccc12 + [Cl], 407
- N-H: [NH]c1c[nH]c2cc(Cl)ccc12 + [H], 350
- C-H: Nc1[c][nH]c2cc(Cl)ccc12 + [H], 464
- N-H: NC1=C[N]c2cc(Cl)ccc21 + [H], 336
- C-H: Nc1c[nH]c2[c]c(Cl)ccc12 + [H], 482
- C-H: Nc1c[nH]c2cc(Cl)[c]cc12 + [H], 480
- C-H: Nc1c[nH]c2cc(Cl)c[c]c12 + [H], 473